Geometry, calculated (isolated molecules, Å, at the energy minimum)

20
C6H10O4
H 1.0226 3.0891 -2.1578
O -0.0912 -0.4235 -0.5701
C 1.2794 0.9039 -1.9127
H -0.5079 -0.8194 2.7269
H 2.3018 0.9494 -2.2850
C -0.3631 -1.1898 0.6333
C 1.1847 -0.1114 -0.8044
H -0.7017 1.4568 1.1005
H 0.3814 -1.9828 0.7050
O -1.0817 0.8538 1.7481
O 0.4162 2.5088 -0.3388
C 0.8733 2.2751 -1.4307
H -2.0058 -2.3664 1.3221
H -2.4755 -0.9296 0.4059
H -1.8219 -2.3482 -0.4365
H 0.8166 0.0423 1.9385
H 0.6229 0.6390 -2.7437
O 2.1317 -0.5408 -0.1984
C -0.2255 -0.2633 1.8328
C -1.7562 -1.7429 0.4649
SMILES: C[C@H](CO)OC(=O)CC=O

33
C13H18N2
C -0.9649 -1.1466 2.1241
N 0.4216 -2.9655 1.2339
H -3.2811 1.9463 1.3849
H 0.9181 -1.0902 0.0601
H 0.1250 -0.4434 -3.1708
H -0.2425 2.0688 -3.0948
C -2.9227 0.2243 2.6148
C -2.6415 1.0958 1.5776
C 2.5574 1.1447 -1.2945
H 0.7763 3.0793 -2.0620
N 0.3208 -0.2856 0.1585
H -1.2918 2.3789 -0.8544
C 0.1721 0.7644 -0.7245
C -2.0968 -0.8822 2.8800
C 1.1222 -0.2851 -2.7606
H 0.8599 -1.8779 2.9409
H 1.4608 2.3092 -3.4962
C -0.9339 1.4911 -0.3632
H 2.8747 0.2802 -0.7111
C -1.5180 0.8487 0.7779
H -2.3434 -1.5426 3.7018
C 1.1446 0.9512 -1.8550
H 1.4125 -1.1853 -2.2173
H 3.2685 1.2816 -2.1106
H 1.0529 -3.7166 1.4790
H 2.5978 2.0212 -0.6484
C 0.7569 2.1777 -2.6740
H 1.8208 -0.1556 -3.5884
H -0.5237 -2.9417 3.1678
C -0.7063 -0.2676 1.0677
C -0.0319 -2.2769 2.4514
H -0.3720 -3.3912 0.7704
H -3.7923 0.3908 3.2350
SMILES: CC(C)(C)c1cc2cccc(CN)c2[nH]1

27
C10H11F3O3
O -0.4136 2.6283 0.0685
C -0.2144 1.2305 -0.2211
H 2.0997 -3.2880 1.6739
C 0.4324 -3.7307 0.3971
C 1.2101 -2.9031 1.1962
H -0.6931 2.6541 -2.3969
O -1.0567 0.9481 -1.2674
H -1.4983 1.2873 -3.1992
H -0.1968 0.7874 1.8606
C 0.8370 -1.5754 1.3919
H 0.7170 -4.7620 0.2453
H 1.4358 -0.9350 2.0278
C -0.3128 -1.0613 0.7910
C -0.7155 1.5715 -2.5047
F 1.5287 3.6965 -0.1974
C -0.6716 0.3888 0.9677
H 0.2483 1.2182 -2.8630
F -0.0115 4.4903 1.0636
C -1.0880 -1.9032 -0.0097
H 1.3421 0.1383 -0.3779
F 1.1185 2.7726 1.6984
H -1.3302 -3.8699 -0.8216
H -1.7474 0.5254 1.0555
C 0.5528 3.3651 0.6424
C -0.7193 -3.2280 -0.2029
H -1.9762 -1.5097 -0.4838
O 1.1230 1.0639 -0.5344
SMILES: CO[C@](O)(Cc1ccccc1)OC(F)(F)F

26
C9H15NO
O 1.3549 0.2278 -0.4870
H -1.3452 0.2844 -0.0251
H 2.4288 0.6468 2.5926
H -2.8848 -3.9922 1.6106
H -0.2290 3.3196 -2.2776
H 0.7990 -1.5412 -1.2584
H -1.3333 -2.4946 -1.3844
H -2.6534 -1.3389 -1.4934
H 3.1291 0.0014 1.2775
H -1.8582 -4.3044 0.1065
C 0.3529 2.4477 -0.4571
H -0.0100 3.2763 0.1415
H 2.9961 2.1007 0.1159
C 2.3280 1.8289 0.9340
H 2.1331 2.7363 1.5065
C 0.3776 -0.6778 -0.7601
H 0.3523 1.0105 1.1246
C 0.2310 2.4781 -1.7811
N 3.0007 0.8658 1.7873
C -2.4117 -3.6054 0.7200
H 0.5826 1.6589 -2.3918
H -3.0602 -1.6423 1.0232
C -2.5024 -2.3200 0.3851
C -1.8666 -1.7177 -0.8341
C -0.9262 -0.5965 -0.4932
C 1.0151 1.3479 0.3181
SMILES: C=CC/C=C/O[C@H](C=C)CN

26
C9H15NO
N -2.4057 1.0960 0.3384
H 1.3508 -0.1155 1.7602
O -0.0271 -0.3393 0.2193
H -1.6907 1.3494 -0.3330
H -0.8556 -0.0304 2.0762
H 3.1450 0.5747 0.2838
C 2.1884 0.3196 -0.1477
C -0.9117 -2.1171 1.6112
H 2.9456 0.2722 -2.1389
C 0.9124 2.6878 -1.3325
C 1.3894 1.7159 -2.1078
C -2.3407 -0.3379 0.5863
H 0.4880 3.5826 -1.7641
C 1.9912 0.4191 -1.6297
H -0.0726 -4.0325 1.4095
H 1.3403 -0.3932 -1.9642
H 0.9377 2.6102 -0.2539
H 1.3406 1.8316 -3.1854
C -0.0783 -3.0056 1.0754
C -0.9975 -0.6774 1.2032
H -2.4598 -0.9583 -0.3093
C 1.2159 -0.0433 0.6878
H -1.5982 -2.4173 2.3953
H -3.1265 -0.6133 1.2905
H 0.6159 -2.7218 0.2973
H -3.2969 1.3437 -0.0680
SMILES: C=CC/C=C\O[C@H](C=C)CN

28
C11H12F3NO
H -3.7304 1.3869 -0.0505
C 3.7067 2.1048 -1.3687
C 2.7520 1.1243 -0.7581
H -4.1774 -1.6230 1.7397
H 0.8728 0.7243 2.0301
C 1.0345 -0.7095 0.4444
C 2.1851 1.4131 0.4819
H -4.2751 0.6434 -1.5721
H -2.6428 0.3132 -0.9527
O -4.2443 -0.6195 0.0017
F 3.8693 1.9052 -2.6801
N -1.1547 -1.0382 1.4418
C 1.6037 -0.9831 -0.7940
H -0.0544 -2.5552 0.4337
H -2.1990 -2.3660 0.2399
C 2.4657 -0.0722 -1.3981
F 3.2940 3.3680 -1.2055
H -3.4286 -0.0109 1.8154
F 4.9234 2.0240 -0.8081
H 2.9018 -0.2892 -2.3618
C -2.2119 -1.5100 0.9255
H 0.5439 -2.0577 2.0234
C -3.5575 -0.9063 1.2009
C 1.3308 0.4997 1.0772
C -3.6847 0.4899 -0.6741
H 1.3711 -1.9124 -1.2968
C 0.0985 -1.6947 1.0951
H 2.4077 2.3511 0.9699
SMILES: COC/C=N/Cc1ccc(C(F)(F)F)cc1